## Conformers (calculated, gas phase, atoms numbered as in the SMILES, hydrogens last, machine-learned potential, ±0.1 kcal/mol)

### C[C@@H]1CCCN(C[C@@H](C#N)C[C@@H]2CC[C@H](F)[C@H](F)[C@@H]2[C@H](C)F)C1

conformer: shape | relative energy (kcal/mol)
- 1: C5-N6-C7-C8 -65°; N6-C7-C8-C9 78°; C7-C8-C11-C12 -48°; C8-C11-C12-C13 -63°; C17-C19-C20-C21 177°; C1 on C2 equatorial; C7 on N6 equatorial; C11 on C12 axial; F16 on C15 equatorial; F18 on C17 axial; C20 on C19 equatorial | 0.00
- 2: C5-N6-C7-C8 -156°; N6-C7-C8-C9 60°; C7-C8-C11-C12 -175°; C8-C11-C12-C13 -64°; C17-C19-C20-C21 68°; C1 on C2 axial; C7 on N6 equatorial; C11 on C12 axial; F16 on C15 equatorial; F18 on C17 axial; C20 on C19 equatorial | 1.07
- 3: C5-N6-C7-C8 79°; N6-C7-C8-C9 70°; C7-C8-C11-C12 75°; C8-C11-C12-C13 -134°; C17-C19-C20-C21 -56°; C1 on C2 equatorial; C7 on N6 equatorial; C11 on C12 axial; F16 on C15 equatorial; F18 on C17 axial; C20 on C19 equatorial | 1.88
- 4: C5-N6-C7-C8 -155°; N6-C7-C8-C9 68°; C7-C8-C11-C12 74°; C8-C11-C12-C13 -130°; C17-C19-C20-C21 52°; C1 on C2 axial; C7 on N6 equatorial; C11 on C12 axial; F16 on C15 equatorial; F18 on C17 axial; C20 on C19 equatorial | 4.19
- 5: C5-N6-C7-C8 -70°; N6-C7-C8-C9 89°; C7-C8-C11-C12 -87°; C8-C11-C12-C13 -146°; C17-C19-C20-C21 171°; C1 on C2 equatorial; C7 on N6 axial; C11 on C12 axial; F16 on C15 equatorial; F18 on C17 axial; C20 on C19 equatorial | 5.23

### CN[C@@H](F)[C@@H](CCNc1ncn[nH]1)c1nccnn1

- 1: C1-N2-C3-F4 63°; N2-C3-C5-C6 60°; C3-C5-C6-C7 177°; C5-C6-C7-N8 49°; C6-C7-N8-C9 65° | 0.00
- 2: C1-N2-C3-F4 63°; N2-C3-C5-C6 61°; C3-C5-C6-C7 174°; C5-C6-C7-N8 53°; C6-C7-N8-C9 161° | 1.08
- 3: C1-N2-C3-F4 81°; N2-C3-C5-C6 -42°; C3-C5-C6-C7 -61°; C5-C6-C7-N8 80°; C6-C7-N8-C9 67° | 2.48
- 4: C1-N2-C3-F4 64°; N2-C3-C5-C6 65°; C3-C5-C6-C7 -176°; C5-C6-C7-N8 179°; C6-C7-N8-C9 178° | 3.00
- 5: C1-N2-C3-F4 -58°; N2-C3-C5-C6 70°; C3-C5-C6-C7 -75°; C5-C6-C7-N8 83°; C6-C7-N8-C9 76°; hydrogen bond N8-H···N2 2.03 Å | 3.12

### FC(F)[C@@H]1[C@@H]2CCCC[C@@H]21

- 1: F1-C2-C4-C5 155° | 0.00
- 2: F1-C2-C4-C5 -85° | 2.67
- 3: F1-C2-C4-C5 47° | 2.90
- 4: F1-C2-C4-C5 40° | 4.96

### FC(F)[C@H]1[C@@H]2CCCC[C@@H]21

- 1: F1-C2-C4-C5 -156° | 0.00
- 2: F1-C2-C4-C5 86° | 3.66

### CC(=O)CC(=O)Nc1cccc(N)c1

- 1: C1-C2-C4-C5 -146°; C2-C4-C5-O6 152°; C4-C5-N7-C8 -179°; C5-N7-C8-C9 -174°; C11-C12-N13-H24 158°; hydrogen bond N7-H···O3 1.91 Å | 0.00
- 2: C1-C2-C4-C5 155°; C2-C4-C5-O6 -160°; C4-C5-N7-C8 179°; C5-N7-C8-C9 178°; C11-C12-N13-H24 158°; hydrogen bond N7-H···O3 1.89 Å | 0.07
- 3: C1-C2-C4-C5 -152°; C2-C4-C5-O6 155°; C4-C5-N7-C8 -179°; C5-N7-C8-C9 7°; C11-C12-N13-H24 -157°; hydrogen bond N7-H···O3 1.89 Å | 0.70
- 4: C1-C2-C4-C5 121°; C2-C4-C5-O6 -137°; C4-C5-N7-C8 -179°; C5-N7-C8-C9 -6°; C11-C12-N13-H24 -156°; hydrogen bond N7-H···O3 2.00 Å | 0.82

### CCOc1cc(CCc2ccccc2)ccn1

- 1: C1-C2-O3-C4 179°; C2-O3-C4-C5 -180°; C5-C6-C7-C8 95°; C6-C7-C8-C9 -64°; C7-C8-C9-C10 94° | 0.00
- 2: C1-C2-O3-C4 180°; C2-O3-C4-C5 -179°; C5-C6-C7-C8 -87°; C6-C7-C8-C9 -63°; C7-C8-C9-C10 -81° | 0.11
- 3: C1-C2-O3-C4 81°; C2-O3-C4-C5 -178°; C5-C6-C7-C8 95°; C6-C7-C8-C9 -63°; C7-C8-C9-C10 94° | 0.34
- 4: C1-C2-O3-C4 81°; C2-O3-C4-C5 180°; C5-C6-C7-C8 87°; C6-C7-C8-C9 63°; C7-C8-C9-C10 -97° | 0.49
- 5: C1-C2-O3-C4 180°; C2-O3-C4-C5 179°; C5-C6-C7-C8 88°; C6-C7-C8-C9 179°; C7-C8-C9-C10 88° | 0.68